## Deprotonation enthalpies, calculated (isolated molecules, 298.15 K, from a machine-learned potential, ±0.5 kcal/mol)

### CCCC=NCC(N)=O

| ion formed | atom | deprotonation enthalpy (kcal/mol) |
| --- | --- | --- |
| CCCC=N[CH-]C(N)=O | C | 360.3 |
| CCCC=NCC([NH-])=O | N | 360.8 |

### NCC=CC1CC1c1ccc([N+](=O)[O-])cc1

| ion formed | atom | deprotonation enthalpy (kcal/mol) |
| --- | --- | --- |
| [NH-]CC=CC1CC1c1ccc([N+](=O)[O-])cc1 | N | 382.4 |

### N#CCC(N)CCO

| ion formed | atom | deprotonation enthalpy (kcal/mol) |
| --- | --- | --- |
| N#CCC(N)CC[O-] | O | 361.8 |
| N#C[CH-]C(N)CCO | C | 363.6 |
| N#CCC([NH-])CCO | N | 369.4 |

### NC(O)C=CC(=O)Cc1ccccc1

| ion formed | atom | deprotonation enthalpy (kcal/mol) |
| --- | --- | --- |
| NC(O)C=CC(=O)[CH-]c1ccccc1 | C | 335.6 |
| NC([O-])C=CC(=O)Cc1ccccc1 | O | 359.9 |
| [NH-]C(O)C=CC(=O)Cc1ccccc1 | N | 370.7 |

### CSCC=CC(=O)CN(C)C

| ion formed | atom | deprotonation enthalpy (kcal/mol) |
| --- | --- | --- |
| CSCC=CC(=O)[CH-]N(C)C | C | 357.5 |